Geometry and vibrations (calculated, isolated molecules, Å, at the energy minimum)

CO[C@H]1CCS[C@@H](OCCS[C@H]2CCSc3[nH]cnc3C2)S1, C14H22N2O2S4:

44
C14H22N2O2S4
C 2.616 2.572 1.473
S -2.820 -0.004 -3.500
H -0.646 0.455 2.782
N 3.182 -1.229 2.195
H -2.364 0.449 1.431
H 0.430 1.674 3.413
C 2.380 -1.864 3.091
H -1.616 -1.747 -4.626
H 1.475 -2.443 0.404
C 1.395 -2.156 -0.640
S 0.102 -0.197 -2.790
C -1.695 -2.352 -2.550
H 1.134 3.248 0.072
C -2.309 -1.718 -3.785
H -3.010 2.022 -1.100
H 0.182 1.111 0.425
H 0.429 -2.494 -2.962
C 0.146 1.785 1.281
H -3.590 1.711 1.355
S 3.248 1.058 0.704
H 2.746 2.455 2.548
S -1.450 2.668 1.230
C 1.176 2.908 1.107
H -1.362 1.634 -2.644
H 2.640 -2.812 3.529
C 1.367 -0.049 2.545
H -2.269 -2.087 -1.664
H 1.774 -1.140 -0.769
C 0.284 0.985 2.575
H -3.221 -2.237 -4.073
H 0.881 3.758 1.733
N 1.286 -1.183 3.328
C -2.657 1.362 0.912
O 0.023 -2.230 -0.972
C -1.474 0.572 -2.405
H -3.756 0.458 -0.713
C -0.251 -1.935 -2.307
C -2.871 1.082 -0.557
H 3.276 3.372 1.140
C 2.541 -0.065 1.833
H 1.981 -2.843 -1.258
O -1.718 0.404 -1.036
H -1.708 -3.439 -2.641
H 4.093 -1.515 1.885

Frequencies (harmonic, cm-1): 17, 20, 40, 44, 54, 68, 78, 93, 118, 132, 167, 190, 197, 222, 232, 235, 242, 262, 267, 285, 290, 305, 318, 324, 355, 381, 399, 420, 458, 478, 495, 500, 503, 520, 548, 644, 659, 674, 680, 690, 701, 716, 723, 771, 815, 817, 830, 839, 868, 896, 947, 954, 957, 974, 991, 995, 1022, 1048, 1060, 1064, 1076, 1088, 1127, 1134, 1146, 1153, 1172, 1182, 1186, 1197, 1209, 1214, 1228, 1235, 1238, 1241, 1248, 1268, 1276, 1310, 1319, 1323, 1328, 1329, 1343, 1344, 1361, 1390, 1391, 1398, 1417, 1447, 1461, 1470, 1477, 1477, 1478, 1487, 1487, 1496, 1511, 1513, 1517, 1587, 2987, 2995, 3006, 3009, 3021, 3024, 3050, 3051, 3055, 3063, 3063, 3069, 3076, 3086, 3091, 3112, 3113, 3118, 3122, 3147, 3259, 3664
Zero-point energy: 939 kJ/mol
Entropy at 298.15 K (vibrations below 60 cm^-1 counted as 60): 662.2 J/(mol K)
Rotational constants (GHz): 0.305, 0.155, 0.128

CO[C@H]1CCS[C@H]1C#CN(O)[C@]1(OC)CCc2nsnc21, C13H17N3O3S2:

38
C13H17N3O3S2
C -2.137 -1.810 1.466
H -0.309 4.692 -1.177
O -0.219 -3.136 0.992
H -3.786 -0.427 1.121
H 1.351 -4.373 0.722
C 1.545 0.383 1.764
H -1.473 -0.945 1.505
S -3.271 -1.535 -0.965
S 3.887 4.202 -0.042
H -0.845 2.838 0.216
C 2.050 2.726 -0.130
C 0.321 -0.361 -1.090
C -1.512 -2.838 0.543
N 3.277 2.731 0.350
H 1.562 -0.607 1.311
C 1.670 3.904 -0.806
H -2.250 -2.208 2.473
O 0.572 1.216 1.126
N 2.601 4.834 -0.839
H -0.896 1.937 -1.298
C -1.573 -2.212 -0.872
H 0.637 -3.778 -0.788
H 1.223 0.302 2.798
C -0.538 -1.205 -1.039
C 0.929 1.715 -0.120
O 1.591 1.108 -2.303
N 1.304 0.575 -0.999
H -4.261 -2.132 1.147
H 0.345 3.657 -2.448
H 2.520 0.888 -2.416
H -2.124 -3.750 0.517
C -0.263 2.548 -0.658
C 0.418 -4.133 0.221
H -0.200 -5.034 0.159
C 0.290 3.805 -1.370
H -1.491 -2.974 -1.647
H 2.535 0.834 1.721
C -3.479 -1.434 0.854

Frequencies (harmonic, cm-1): 16, 21, 26, 52, 63, 80, 86, 106, 120, 144, 156, 178, 183, 212, 219, 239, 258, 266, 284, 314, 336, 351, 378, 403, 422, 462, 478, 483, 495, 523, 536, 550, 608, 640, 665, 689, 702, 732, 757, 774, 795, 816, 819, 834, 866, 896, 951, 969, 995, 1001, 1020, 1029, 1042, 1072, 1086, 1095, 1126, 1148, 1163, 1184, 1187, 1194, 1204, 1209, 1218, 1250, 1251, 1260, 1277, 1293, 1305, 1307, 1328, 1349, 1367, 1379, 1398, 1400, 1457, 1479, 1481, 1487, 1494, 1496, 1502, 1506, 1510, 1514, 1517, 1566, 2312, 2984, 3002, 3045, 3058, 3065, 3073, 3074, 3078, 3088, 3115, 3121, 3128, 3134, 3137, 3144, 3153, 3806
Zero-point energy: 781 kJ/mol
Entropy at 298.15 K (vibrations below 60 cm^-1 counted as 60): 633.2 J/(mol K)
Rotational constants (GHz): 0.586, 0.138, 0.129

CO[C@H]1CCS[C@@H]1C#CN(O)[C@]1(OC)CCc2nsnc21, C13H17N3O3S2:

38
C13H17N3O3S2
H 3.602 2.899 -0.191
H 0.889 -4.164 0.361
C 3.444 3.008 -1.268
C -0.807 -2.056 1.100
H -3.781 -1.557 1.293
H -0.741 1.618 -0.671
C 0.856 -1.351 -0.427
H -0.242 -1.909 3.762
H -0.085 3.336 -3.108
N 0.492 -2.315 0.460
C -0.924 -0.624 1.566
C 1.486 0.745 -1.938
C -0.087 -2.846 3.227
C 1.157 -0.437 -1.154
C -2.016 -2.179 0.145
N -0.128 0.208 2.206
H -2.392 -3.197 0.155
O 2.067 3.094 -1.566
S -1.011 1.573 2.415
H 3.923 2.171 -1.780
C 1.319 2.012 -1.066
C -0.146 2.388 -1.165
O -0.996 -2.974 2.139
H -0.293 -3.683 3.886
H 1.619 1.786 -0.037
N -2.414 1.114 1.702
C -0.471 2.430 -2.650
C -2.214 -0.119 1.285
O 0.404 -3.574 -0.224
H -1.670 -1.943 -0.861
H -1.537 2.348 -2.844
H 3.899 3.933 -1.607
H 2.505 0.675 -2.314
S 0.366 0.981 -3.375
H 0.946 -2.888 2.882
H -3.620 -0.716 -0.248
C -3.065 -1.132 0.590
H -0.331 3.345 -0.679

Frequencies (harmonic, cm-1): 15, 27, 41, 47, 71, 75, 77, 94, 107, 135, 156, 170, 172, 199, 225, 234, 247, 276, 287, 293, 333, 357, 367, 395, 421, 435, 476, 482, 522, 533, 561, 589, 608, 639, 659, 678, 703, 739, 745, 777, 806, 814, 828, 869, 887, 912, 940, 949, 970, 981, 986, 1046, 1063, 1070, 1072, 1110, 1140, 1152, 1152, 1163, 1169, 1186, 1187, 1206, 1213, 1232, 1240, 1262, 1280, 1297, 1304, 1311, 1334, 1350, 1356, 1391, 1393, 1398, 1455, 1470, 1475, 1477, 1483, 1492, 1495, 1500, 1504, 1515, 1521, 1564, 2314, 3004, 3016, 3037, 3059, 3064, 3066, 3074, 3081, 3094, 3109, 3116, 3123, 3141, 3144, 3155, 3156, 3811
Zero-point energy: 781 kJ/mol
Entropy at 298.15 K (vibrations below 60 cm^-1 counted as 60): 636.6 J/(mol K)
Rotational constants (GHz): 0.400, 0.197, 0.174

CO[C@H]1CCS[C@H]1[C@H](C)NC(=O)c1c[nH]cn1, C11H17N3O2S:

34
C11H17N3O2S
H -3.303 -1.236 -2.259
C 1.690 0.944 3.929
C -2.360 -1.595 -2.664
C 1.655 0.771 0.374
H 4.071 0.020 1.950
H 0.079 2.215 -3.155
N 1.059 1.105 2.792
H -2.555 -2.261 -3.501
H -2.107 -2.928 -0.962
C -2.230 -1.020 1.204
H -1.176 1.689 -1.082
C -1.517 -2.248 -1.578
C -0.315 -0.133 -1.760
O -1.966 -0.427 -0.049
O 2.446 0.347 -0.461
S -1.375 -0.182 -3.255
H -0.175 -1.445 -0.056
H -0.698 -2.813 -2.025
H -3.044 -0.461 1.657
N 2.960 0.495 3.737
H 1.285 1.131 4.908
H 0.673 -0.506 -2.027
C 1.969 0.744 1.820
C -0.940 -1.102 -0.761
C 0.592 2.184 -2.194
C 3.152 0.360 2.387
H 1.600 1.805 -2.341
H -1.350 -0.965 1.852
C -0.173 1.293 -1.227
H -2.533 -2.066 1.104
N 0.440 1.287 0.097
H 3.635 0.302 4.454
H -0.137 1.494 0.896
H 0.652 3.199 -1.803

Frequencies (harmonic, cm-1): 23, 33, 49, 74, 82, 103, 128, 151, 176, 186, 212, 217, 234, 245, 300, 318, 340, 381, 425, 471, 497, 533, 551, 576, 592, 642, 679, 698, 711, 748, 770, 814, 849, 852, 862, 888, 910, 947, 958, 969, 976, 1004, 1036, 1065, 1082, 1104, 1124, 1136, 1136, 1165, 1185, 1189, 1197, 1221, 1235, 1245, 1254, 1302, 1314, 1321, 1329, 1351, 1361, 1378, 1391, 1400, 1412, 1462, 1474, 1486, 1493, 1496, 1504, 1514, 1515, 1530, 1555, 1622, 1726, 2996, 3015, 3045, 3050, 3057, 3076, 3089, 3101, 3104, 3122, 3136, 3136, 3142, 3265, 3296, 3609, 3676
Zero-point energy: 744 kJ/mol
Entropy at 298.15 K (vibrations below 60 cm^-1 counted as 60): 552.6 J/(mol K)
Rotational constants (GHz): 0.819, 0.254, 0.220

CO[C@H]1CCS[C@H]1/C=C/F, C7H11FOS:

21
C7H11FOS
H -1.606 -1.889 0.857
C 0.406 0.033 0.440
C 0.670 1.368 -2.893
H 1.657 1.034 -3.176
H -1.749 1.823 2.118
F 0.227 2.372 -3.666
H 0.335 -1.258 2.195
H 0.011 2.066 2.067
S -0.560 -1.766 -1.308
C 0.468 -1.330 1.116
O -0.802 0.702 0.738
C -0.629 -2.164 0.467
H 1.472 -0.474 -1.337
H -0.473 -3.231 0.600
H 1.445 -1.775 0.925
H -0.669 0.604 2.815
H 1.256 0.669 0.715
H -1.050 1.263 -1.706
C 0.441 -0.245 -1.064
C -0.791 1.325 2.003
C -0.063 0.873 -1.907

Frequencies (harmonic, cm-1): 54, 73, 84, 148, 169, 200, 234, 275, 327, 343, 378, 426, 554, 600, 678, 708, 763, 838, 865, 897, 945, 970, 978, 1036, 1062, 1125, 1142, 1150, 1183, 1188, 1193, 1216, 1228, 1264, 1303, 1312, 1332, 1349, 1382, 1388, 1475, 1488, 1494, 1506, 1516, 1722, 3000, 3004, 3053, 3061, 3064, 3078, 3105, 3137, 3143, 3208, 3217
Zero-point energy: 452 kJ/mol
Entropy at 298.15 K (vibrations below 60 cm^-1 counted as 60): 429.1 J/(mol K)
Rotational constants (GHz): 1.555, 0.765, 0.569

CO[C@H]1CCS[C@H]1/C=C\F, C7H11FOS:

21
C7H11FOS
C -1.403 -1.839 1.285
O -0.699 0.686 -1.289
H -1.083 2.635 -0.699
S 0.142 -1.239 2.060
C 2.761 0.278 -0.211
C 1.625 -0.396 -0.099
C 0.486 0.014 0.771
H -0.787 -1.848 -0.788
H -2.252 -1.486 1.868
H -1.522 0.760 0.594
C -1.419 -1.262 -0.119
F 2.971 1.432 0.455
H -2.424 -1.237 -0.537
H -0.328 2.398 -2.291
C -0.345 2.054 -1.262
H -1.399 -2.926 1.293
H 3.607 -0.006 -0.816
H 0.727 0.945 1.278
H 1.545 -1.310 -0.670
H 0.642 2.209 -0.818
C -0.844 0.136 -0.005

Frequencies (harmonic, cm-1): 42, 64, 124, 160, 177, 182, 220, 254, 277, 420, 452, 493, 522, 606, 667, 705, 765, 830, 851, 900, 922, 974, 1004, 1026, 1033, 1081, 1140, 1142, 1168, 1186, 1207, 1224, 1246, 1257, 1297, 1319, 1328, 1359, 1400, 1424, 1483, 1495, 1504, 1509, 1517, 1718, 2977, 3004, 3062, 3070, 3071, 3113, 3115, 3133, 3144, 3200, 3236
Zero-point energy: 453 kJ/mol
Entropy at 298.15 K (vibrations below 60 cm^-1 counted as 60): 424.9 J/(mol K)
Rotational constants (GHz): 1.431, 0.958, 0.653